Calculated positions (Å), relaxed positions (Å), forces (eV/Å, ±0.009) and work on the way back, half of force times distance (eV), a distorted molecule. Atoms in the order of the SMILES, hydrogens last

OB(O)C[C@H](O)[C@H](O)Cc1ccccc1

O1: at (-0.873, -1.298, -3.214); relaxed (-0.873, -1.298, -3.214); force (0.007, 0.000, 0.000); work (0.000)
B2: at (-1.902, -0.716, -2.544); relaxed (-1.902, -0.716, -2.544); force (0.002, 0.011, 0.009); work (0.000)
O3: at (-2.988, -1.475, -2.214); relaxed (-2.988, -1.475, -2.214); force (-0.010, 0.003, 0.002); work (0.000)
C4: at (-1.930, 0.822, -2.167); relaxed (-1.930, 0.822, -2.167); force (-0.031, -0.015, -0.004); work (0.000)
C5: at (-0.602, 1.477, -1.824); relaxed (-0.602, 1.477, -1.824); force (0.008, 0.028, 0.028); work (0.000)
O6: at (0.376, 1.073, -2.784); relaxed (0.376, 1.073, -2.784); force (0.005, -0.016, -0.004); work (0.000)
C7: at (-0.107, 1.168, -0.415); relaxed (-0.107, 1.168, -0.415); force (-0.023, 0.009, -0.036); work (0.000)
O8: at (1.163, 1.810, -0.341); relaxed (1.163, 1.810, -0.341); force (0.027, -0.021, 0.027); work (0.000)
C9: at (0.007, -0.319, -0.087); relaxed (0.007, -0.319, -0.087); force (-0.176, 0.020, 0.046); work (0.000)
C10: at (0.608, -0.522, 1.278); relaxed (0.608, -0.522, 1.278); force (-0.995, 0.218, -1.294); work (0.000)
C11: at (1.965, -0.806, 1.426); relaxed (1.965, -0.806, 1.426); force (-4.167, 0.913, -5.842); work (0.000)
C12: at (2.217, -0.864, 2.664); relaxed (2.532, -0.932, 2.693); force (14.936, -3.155, 1.071); work (2.475)
C13: at (1.746, -0.776, 3.826); relaxed (1.746, -0.776, 3.826); force (-5.246, 1.067, 5.289); work (0.000)
C14: at (0.390, -0.495, 3.690); relaxed (0.390, -0.495, 3.690); force (-1.298, 0.253, 1.076); work (0.000)
C15: at (-0.173, -0.368, 2.426); relaxed (-0.173, -0.368, 2.426); force (-0.145, 0.037, -0.002); work (0.000)
H16: at (-0.168, -0.648, -3.335); relaxed (-0.168, -0.648, -3.335); force (0.002, -0.003, -0.007); work (0.000)
H17: at (-2.892, -2.373, -2.538); relaxed (-2.892, -2.373, -2.538); force (0.003, -0.005, -0.002); work (0.000)
H18: at (-2.639, 0.997, -1.355); relaxed (-2.639, 0.997, -1.355); force (0.015, -0.001, -0.009); work (0.000)
H19: at (-2.346, 1.342, -3.037); relaxed (-2.346, 1.342, -3.037); force (0.002, 0.002, 0.003); work (0.000)
H20: at (-0.700, 2.566, -1.877); relaxed (-0.700, 2.566, -1.877); force (0.004, -0.009, 0.001); work (0.000)
H21: at (1.223, 1.385, -2.448); relaxed (1.223, 1.385, -2.448); force (0.001, 0.007, -0.005); work (0.000)
H22: at (-0.800, 1.636, 0.293); relaxed (-0.800, 1.636, 0.293); force (-0.003, -0.003, 0.001); work (0.000)
H23: at (1.595, 1.533, 0.473); relaxed (1.595, 1.533, 0.473); force (-0.006, 0.037, -0.019); work (0.000)
H24: at (-0.990, -0.763, -0.115); relaxed (-0.990, -0.763, -0.115); force (-0.016, 0.007, -0.030); work (0.000)
H25: at (0.616, -0.810, -0.845); relaxed (0.616, -0.810, -0.845); force (0.015, -0.014, -0.014); work (0.000)
H26: at (2.577, -0.942, 0.544); relaxed (2.577, -0.942, 0.544); force (0.298, -0.066, 0.487); work (0.000)
H27: at (3.585, -1.157, 2.789); relaxed (3.585, -1.157, 2.789); force (-3.400, 0.736, -0.318); work (0.000)
H28: at (2.184, -0.875, 4.809); relaxed (2.184, -0.875, 4.809); force (0.367, -0.072, -0.441); work (0.000)
H29: at (-0.230, -0.378, 4.568); relaxed (-0.230, -0.378, 4.568); force (-0.207, 0.037, -0.018); work (0.000)
H30: at (-1.230, -0.155, 2.325); relaxed (-1.230, -0.155, 2.325); force (0.031, -0.007, 0.004); work (0.000)

Sum of the work: 2.475 eV. Energy above the relaxed shape: 2.892 eV